Proton affinities (computed, isolated molecules, 298.15 K, ±2 kJ/mol)

**CSN1CCCC1**

ion formed,atom,proton affinity (kJ/mol)
CS[NH+]1CCCC1,N,933
C[SH+]N1CCCC1,S,870

**CC(N)C(=O)OCC(=O)O**

ion formed,atom,proton affinity (kJ/mol)
CC([NH3+])C(=O)OCC(=O)O,N,925

**CC(C)(C)COC(=N)CBr**

ion formed,atom,proton affinity (kJ/mol)
CC(C)(C)COC(=[NH2+])CBr,N,933
CC(C)(C)C[OH+]C(=N)CBr,O,767

**CCc1cc(C(F)(F)F)ccn1**

ion formed,atom,proton affinity (kJ/mol)
CCc1cc(C(F)(F)F)cc[nH+]1,N,916